## Electron affinities of radicals (calculated, gas phase, 298.15 K, ±0.02 eV)

| radical | anion | electron affinity (eV) |
| --- | --- | --- |
| C#Cc1cc(NC([CH2])=O)on1 | C#Cc1cc(NC([CH2-])=O)on1 | 2.399 |
| C#Cc1cc([N]C(C)=O)on1 | C#Cc1cc([N-]C(C)=O)on1 | 3.289 |
| [C]#Cc1ccc(C(C)(C)C)nn1 | [C-]#Cc1ccc(C(C)(C)C)nn1 | 3.570 |
| [C]#Cc1cc(NC(C)=O)on1 | [C-]#Cc1cc(NC(C)=O)on1 | 3.667 |